**Conformers (computed, gas phase, atoms numbered as in the SMILES, hydrogens last, from a machine-learned potential, ±0.4 kJ/mol)**

O[C@@H](c1nnc2c(n1)CCCC2)[C@H]1CC[C@H](F)C1

{"conformer": "1", "shape": "H19-O1-C2-C3 -3°; O1-C2-C3-N4 5°; O1-C2-C13-C14 -60°; hydrogen bond O1-H···N4 1.98 Å", "delta_e_kj_per_mol": 0.00}
{"conformer": "2", "shape": "H19-O1-C2-C3 -4°; O1-C2-C3-N4 -174°; O1-C2-C13-C14 -59°; hydrogen bond O1-H···N8 2.00 Å", "delta_e_kj_per_mol": 4.00}
{"conformer": "3", "shape": "H19-O1-C2-C3 -26°; O1-C2-C3-N4 27°; O1-C2-C13-C14 179°; hydrogen bond O1-H···N4 2.08 Å", "delta_e_kj_per_mol": 7.86}
{"conformer": "4", "shape": "H19-O1-C2-C3 -28°; O1-C2-C3-N4 27°; O1-C2-C13-C14 57°; hydrogen bond O1-H···N4 2.08 Å", "delta_e_kj_per_mol": 7.92}
{"conformer": "5", "shape": "H19-O1-C2-C3 -4°; O1-C2-C3-N4 7°; O1-C2-C13-C14 -60°; hydrogen bond O1-H···N4 1.98 Å", "delta_e_kj_per_mol": 8.79}

N#COC(=O)c1nc(S(=O)(=O)NC(N)=O)sc1[N+](=O)[O-]

{"conformer": "1", "shape": "C2-O3-C4-O5 3°; O3-C4-C6-N7 -105°; N7-C8-S9-O10 170°; C8-S9-N12-C13 64°; S9-N12-C13-N14 23°; hydrogen bond N14-H···O10 2.08 Å", "delta_e_kj_per_mol": 0.00}
{"conformer": "2", "shape": "C2-O3-C4-O5 1°; O3-C4-C6-N7 49°; N7-C8-S9-O10 54°; C8-S9-N12-C13 -65°; S9-N12-C13-N14 -22°; hydrogen bond N14-H···O11 2.07 Å", "delta_e_kj_per_mol": 1.44}
{"conformer": "3", "shape": "C2-O3-C4-O5 1°; O3-C4-C6-N7 64°; N7-C8-S9-O10 59°; C8-S9-N12-C13 -64°; S9-N12-C13-N14 -23°; hydrogen bond N14-H···O11 2.08 Å", "delta_e_kj_per_mol": 1.46}
{"conformer": "4", "shape": "C2-O3-C4-O5 1°; O3-C4-C6-N7 48°; N7-C8-S9-O10 179°; C8-S9-N12-C13 -75°; S9-N12-C13-N14 -22°; hydrogen bond N14-H···O11 2.05 Å", "delta_e_kj_per_mol": 2.06}
{"conformer": "5", "shape": "C2-O3-C4-O5 -2°; O3-C4-C6-N7 -46°; N7-C8-S9-O10 -174°; C8-S9-N12-C13 75°; S9-N12-C13-N14 23°; hydrogen bond N14-H···O11 2.04 Å", "delta_e_kj_per_mol": 2.14}

C/C(=C/CN)C1CCC1

{"conformer": "1", "shape": "C2-C3-C4-N5 -125°; C3-C4-N5-H16 -177°; C1-C2-C6-C7 70°", "delta_e_kj_per_mol": 0.00}
{"conformer": "2", "shape": "C2-C3-C4-N5 -104°; C3-C4-N5-H16 54°; C1-C2-C6-C7 10°", "delta_e_kj_per_mol": 2.01}
{"conformer": "3", "shape": "C2-C3-C4-N5 -68°; C3-C4-N5-H16 -52°; C1-C2-C6-C7 36°", "delta_e_kj_per_mol": 2.28}
{"conformer": "4", "shape": "C2-C3-C4-N5 -75°; C3-C4-N5-H16 -51°; C1-C2-C6-C7 -38°", "delta_e_kj_per_mol": 2.95}

C/C(=C\CN)C1CCC1

{"conformer": "1", "shape": "C2-C3-C4-N5 120°; C3-C4-N5-H16 62°; C1-C2-C6-C7 -60°", "delta_e_kj_per_mol": 0.00}
{"conformer": "2", "shape": "C2-C3-C4-N5 114°; C3-C4-N5-H16 60°; C1-C2-C6-C7 61°", "delta_e_kj_per_mol": 0.09}
{"conformer": "3", "shape": "C2-C3-C4-N5 111°; C3-C4-N5-H16 61°; C1-C2-C6-C7 -45°", "delta_e_kj_per_mol": 3.43}
{"conformer": "4", "shape": "C2-C3-C4-N5 -73°; C3-C4-N5-H16 -168°; C1-C2-C6-C7 47°", "delta_e_kj_per_mol": 6.63}
{"conformer": "5", "shape": "C2-C3-C4-N5 121°; C3-C4-N5-H16 177°; C1-C2-C6-C7 126°", "delta_e_kj_per_mol": 8.99}